## Reaction enthalpies from bond strengths, calculated (gas phase, 298.15 K, bond dissociation enthalpies in kJ/mol, machine-learned potential, ±2 kJ/mol)

OC(F)Cc1ccco1 + CCl (chloromethane) → CF (fluoromethane) + OC(Cl)Cc1ccco1; broken F-C in OC(F)Cc1ccco1 494.6, C-Cl in CCl (chloromethane) 349.7; formed F-C in CF (fluoromethane) 461.5, C-Cl in OC(Cl)Cc1ccco1 352.0; ΔH 844.3 - 813.5 = 30.8 kJ/mol